Bonds broken and formed, calculated (isolated molecules, 298.15 K, bond dissociation enthalpies in kJ/mol, machine-learned potential, ±2 kJ/mol)

CC(=O)NCC(=O)C=CCC(C)(C)C + O (water) -> CC(C)(C)CO + C=CC(=O)CNC(C)=O: ΔH 66 kJ/mol
  broken: C-C in CC(=O)NCC(=O)C=CCC(C)(C)C 432, O-H in O (water) 496
  formed: C-O in CC(C)(C)CO 397, C-H in C=CC(=O)CNC(C)=O 465

Cc1coc(Cl)c1Cl + F (hydrogen fluoride) -> Cc1coc(Cl)c1F + Cl (hydrogen chloride): ΔH 34 kJ/mol
  broken: C-Cl in Cc1coc(Cl)c1Cl 428, F-H in F (hydrogen fluoride) 570
  formed: C-F in Cc1coc(Cl)c1F 533, Cl-H in Cl (hydrogen chloride) 431